Distorted molecules, calculated positions (pm), relaxed positions (pm), forces (nN, ±0.014) and work on the way back, half of force times distance (zJ). Atoms in the order of the SMILES, hydrogens last

COCCBN(C)C

{"atoms": ["C", "O", "C", "C", "B", "N", "C", "C", "H", "H", "H", "H", "H", "H", "H", "H", "H", "H", "H", "H", "H", "H"],
 "positions": [[89.0, 25.7, -405.6], [-0.9, 1.7, -297.9], [66.9, 19.7, -172.4], [-28.9, -15.3, -55.0], [48.8, 1.1, 85.0], [-36.6, -12.5, 196.2], [-172.0, -16.7, 198.6], [17.2, 1.8, 337.6], [35.4, 13.8, -493.7], [124.4, 131.9, -396.9], [162.7, -44.0, -406.4], [138.9, -52.9, -159.9], [103.8, 108.1, -156.8], [-72.8, -108.3, -75.4], [-122.1, 65.5, -68.7], [156.1, 19.5, 89.0], [-218.3, 49.7, 265.0], [-196.7, -112.2, 264.2], [-234.9, -50.8, 106.5], [-3.0, 80.2, 395.7], [144.6, 7.1, 315.4], [15.2, -90.0, 386.7]],
 "relaxed_positions": [[78.7, 24.3, -403.3], [-6.7, 1.9, -293.9], [62.5, 14.4, -171.2], [-32.6, -10.2, -56.5], [38.1, 0.7, 84.6], [-31.2, -9.9, 204.6], [-174.1, -31.6, 214.9], [33.3, -0.3, 334.2], [19.4, 14.2, -493.8], [121.9, 124.8, -399.9], [160.4, -48.5, -405.6], [145.4, -57.4, -168.4], [106.6, 114.6, -164.1], [-77.0, -109.5, -68.9], [-115.7, 60.6, -64.2], [156.4, 18.2, 92.7], [-221.7, 50.5, 268.9], [-194.9, -124.1, 269.4], [-218.5, -38.9, 116.2], [-7.4, 83.3, 391.5], [140.0, 14.6, 320.8], [17.2, -91.6, 392.0]],
 "forces": [[-2.754, 4.689, 2.864], [0.885, 0.588, 0.924], [-7.517, -7.882, -0.053], [-1.202, 6.999, -1.949], [-8.176, -1.518, -1.147], [7.018, 3.189, 2.316], [-7.304, -8.952, 0.335], [9.77, -4.167, -8.616], [-1.783, 0.007, -2.544], [0.231, -1.576, -0.515], [4.245, -2.9, 0.293], [3.559, -2.417, -0.582], [3.307, 8.437, 0.438], [-0.907, -2.387, -0.101], [3.46, -3.141, 1.131], [4.873, 0.694, 0.768], [-1.181, 3.142, 0.243], [0.298, 1.662, -1.447], [2.539, 2.452, 1.967], [-2.499, 5.187, 2.817], [-5.606, 0.284, 1.28], [-1.257, -2.389, 1.576]],
 "work": [[14.0], [-1.0], [37.0], [22.0], [44.0], [33.0], [77.0], [98.0], [14.0], [6.0], [2.0], [19.0], [30.0], [3.0], [21.0], [2.0], [4.0], [-13.0], [45.0], [8.0], [17.0], [5.0]]}

Sum of the work: 488 zJ. Energy above the relaxed shape: 506 zJ

COP(=O)(OC)OCO

{"atoms": ["C", "O", "P", "O", "O", "C", "O", "C", "O", "H", "H", "H", "H", "H", "H", "H", "H", "H"],
 "positions": [[-216.6, 170.1, -50.7], [-165.4, 55.2, 19.2], [-20.8, 16.6, 3.2], [28.6, 7.9, -131.0], [53.3, 108.3, 100.3], [201.8, 106.8, 103.0], [-12.0, -128.2, 77.1], [-10.6, -242.2, -7.8], [111.3, -254.2, -73.1], [-187.5, 164.4, -153.0], [-322.3, 174.1, -40.0], [-178.5, 259.2, 2.6], [236.2, 10.1, 134.6], [235.0, 125.8, 1.8], [232.3, 183.7, 169.7], [-93.1, -237.0, -77.9], [-14.9, -331.5, 61.1], [114.6, -182.1, -139.4]],
 "relaxed_positions": [[-215.0, 170.3, -47.5], [-168.6, 53.1, 21.4], [-18.8, 11.4, 4.0], [31.0, 8.0, -133.9], [55.5, 110.5, 100.1], [199.2, 107.1, 101.1], [-10.5, -127.4, 77.1], [-7.4, -244.8, -7.9], [111.2, -254.9, -76.8], [-186.1, 165.9, -152.2], [-322.9, 170.3, -38.1], [-173.6, 259.4, -0.7], [233.7, 9.9, 135.7], [237.4, 127.0, 1.3], [231.1, 184.5, 170.0], [-93.8, -240.0, -74.2], [-14.9, -328.8, 60.0], [112.7, -180.9, -139.1]],
 "forces": [[1.275, 1.099, 2.146], [-4.418, 1.057, 0.379], [1.83, -5.221, 2.569], [1.376, 0.329, -3.728], [2.9, 1.823, 1.824], [-2.342, -0.512, -1.407], [-0.564, 2.243, -0.431], [1.339, -1.864, 1.392], [-0.027, 0.662, -1.051], [0.36, 0.304, -1.066], [-1.271, -0.713, 0.056], [0.067, -0.481, -1.042], [0.028, -0.589, 0.375], [0.303, 0.181, -0.175], [0.119, 0.811, 0.751], [-0.389, -0.139, -0.038], [-0.523, 1.691, -1.327], [-0.064, -0.681, 0.776]],
 "work": [[5.0], [6.0], [16.0], [7.0], [5.0], [4.0], [0.0], [4.0], [2.0], [0.0], [2.0], [2.0], [0.0], [1.0], [0.0], [0.0], [3.0], [0.0]]}

Sum of the work: 58 zJ. Energy above the relaxed shape: 58 zJ

CNC(=O)[C@H](N)[N+](=O)[O-]

{"atoms": ["C", "N", "C", "O", "C", "N", "N", "O", "O", "H", "H", "H", "H", "H", "H", "H"],
 "positions": [[-134.1, -111.5, 187.5], [-52.4, -89.8, 77.9], [-61.6, 28.9, 3.5], [-140.7, 113.3, 36.7], [37.9, 34.7, -118.5], [153.0, -40.8, -98.8], [66.3, 182.7, -126.9], [4.7, 240.4, -208.4], [160.1, 224.3, -46.9], [-91.3, -108.6, 274.2], [-215.7, -46.8, 187.9], [-171.6, -226.4, 184.2], [21.9, -153.8, 48.5], [-11.7, 11.6, -201.5], [203.3, -56.4, -179.1], [214.8, -11.8, -24.6]],
 "relaxed_positions": [[-138.5, -118.4, 187.0], [-51.7, -89.6, 74.9], [-58.0, 27.5, 9.0], [-134.3, 118.7, 33.5], [39.1, 35.0, -110.1], [154.5, -46.5, -93.2], [72.9, 182.6, -126.4], [11.0, 245.6, -209.8], [160.8, 226.1, -53.5], [-86.5, -105.4, 281.9], [-222.1, -49.2, 183.3], [-175.4, -220.4, 179.9], [20.8, -153.5, 47.1], [-14.6, 9.0, -200.8], [206.3, -55.9, -179.5], [215.7, -5.5, -23.6]],
 "forces": [[-5.146, -7.787, -5.074], [3.639, 2.465, -5.36], [0.477, -4.103, 2.655], [-0.073, 1.523, -1.319], [1.697, 2.464, 7.923], [-1.096, -1.315, 2.913], [5.946, -1.584, 4.811], [-1.635, 3.633, -2.246], [-4.408, -0.863, -3.701], [4.78, 1.003, 8.104], [-2.19, 1.492, -0.374], [0.59, 4.074, -0.161], [-1.073, 0.607, 0.623], [-2.978, -1.558, -5.544], [1.979, -0.604, -3.333], [-0.507, 0.552, 0.079]],
 "work": [[39.0], [10.0], [11.0], [6.0], [35.0], [11.0], [21.0], [6.0], [10.0], [44.0], [6.0], [11.0], [0.0], [4.0], [3.0], [2.0]]}

Sum of the work: 220 zJ. Energy above the relaxed shape: 220 zJ

COC[C@H](C=O)/C=C/CN

{"atoms": ["C", "O", "C", "C", "C", "O", "C", "C", "C", "N", "H", "H", "H", "H", "H", "H", "H", "H", "H", "H", "H", "H", "H"],
 "positions": [[242.8, 312.0, -77.4], [185.9, 216.4, 12.7], [97.5, 133.0, -59.1], [54.1, 24.5, 37.5], [175.3, -68.0, 65.1], [266.2, -90.6, -7.1], [-55.2, -63.1, -13.7], [-168.3, -86.3, 48.2], [-275.7, -177.4, -3.8], [-293.4, -305.7, 67.8], [175.4, 374.0, -125.2], [306.3, 254.7, -156.3], [315.0, 371.0, -16.8], [10.1, 189.6, -88.6], [148.1, 90.6, -143.8], [24.8, 66.6, 130.8], [161.6, -123.9, 162.9], [-37.6, -100.3, -114.9], [-183.5, -46.7, 149.3], [-254.1, -203.7, -108.2], [-372.6, -124.7, -4.3], [-328.9, -282.6, 166.5], [-208.6, -351.7, 79.0]],
 "relaxed_positions": [[248.8, 309.8, -75.7], [188.4, 216.9, 11.2], [98.8, 132.5, -57.3], [57.1, 22.9, 38.4], [172.8, -71.0, 67.4], [265.1, -90.0, -7.8], [-54.7, -61.1, -16.8], [-167.5, -89.5, 48.6], [-275.8, -178.0, -5.3], [-296.4, -301.6, 70.3], [174.0, 373.8, -123.5], [306.4, 258.8, -153.5], [315.6, 371.3, -16.1], [10.9, 188.9, -90.8], [147.4, 88.3, -145.0], [25.2, 67.4, 132.9], [164.7, -127.3, 162.1], [-38.7, -102.8, -115.9], [-182.7, -48.7, 148.2], [-252.8, -204.6, -108.5], [-370.6, -124.2, -6.8], [-327.1, -280.4, 164.4], [-208.7, -351.2, 79.1]],
 "forces": [[5.744, -3.753, 1.434], [0.03, 1.194, -1.301], [-0.727, 0.098, 1.922], [2.164, -1.146, -1.133], [-3.349, -0.331, 3.025], [1.79, -0.035, -1.708], [1.837, 1.023, -2.079], [-1.931, -1.143, 1.84], [-0.384, -0.495, -0.773], [-4.26, 3.373, 2.923], [-2.695, 1.828, -1.336], [-1.711, 1.548, 1.72], [-0.975, -0.424, -0.751], [-0.428, 0.346, -0.671], [0.267, -0.462, -0.962], [-0.301, 0.765, 1.218], [0.495, 0.46, -0.846], [-0.268, -0.322, 0.301], [0.044, -0.015, -0.458], [0.009, 0.312, 0.282], [0.518, -0.46, 0.12], [1.234, -1.047, -3.088], [2.898, -1.319, 0.321]],
 "work": [[23.0], [1.0], [1.0], [4.0], [8.0], [0.0], [5.0], [1.0], [1.0], [17.0], [1.0], [5.0], [-1.0], [0.0], [1.0], [2.0], [0.0], [0.0], [0.0], [0.0], [0.0], [3.0], [0.0]]}

Sum of the work: 73 zJ. Energy above the relaxed shape: 73 zJ

Fc1ccc(CC(=S)OC(F)(F)F)cc1

{"atoms": ["F", "C", "C", "C", "C", "C", "C", "S", "O", "C", "F", "F", "F", "C", "C", "H", "H", "H", "H", "H", "H"],
 "positions": [[-48.9, 390.0, -179.4], [-60.7, 273.8, -116.4], [-13.2, 254.5, 15.4], [-29.7, 136.6, 77.5], [-94.6, 27.7, 10.9], [-109.9, -105.4, 79.0], [5.4, -193.6, 39.5], [-7.8, -316.6, -62.1], [118.1, -150.3, 102.8], [240.0, -209.2, 79.3], [243.9, -339.5, 117.7], [329.6, -144.1, 150.3], [277.3, -202.6, -48.1], [-141.4, 45.6, -115.8], [-123.1, 168.5, -183.4], [31.8, 344.1, 65.0], [6.0, 124.5, 179.2], [-101.6, -91.3, 189.9], [-198.0, -155.0, 53.8], [-185.2, -36.1, -164.5], [-160.6, 183.3, -280.1]],
 "relaxed_positions": [[-47.7, 389.8, -178.2], [-61.9, 271.8, -115.7], [-13.9, 258.5, 13.3], [-29.3, 136.1, 77.3], [-91.8, 29.5, 13.2], [-105.3, -104.9, 80.9], [6.7, -196.3, 39.2], [-5.5, -319.6, -63.8], [120.6, -152.7, 102.1], [242.6, -210.9, 78.8], [245.2, -337.6, 115.9], [329.4, -143.8, 152.4], [279.1, -202.0, -47.8], [-138.7, 46.5, -116.9], [-124.3, 168.1, -182.5], [33.9, 342.3, 61.7], [8.1, 123.7, 178.0], [-101.2, -92.8, 189.2], [-199.2, -152.4, 54.0], [-186.5, -36.2, -167.8], [-160.4, 183.0, -283.2]],
 "forces": [[0.37, 0.668, 0.243], [-0.737, -3.042, 0.456], [0.633, 5.303, -1.827], [-0.934, -3.513, 0.576], [0.861, 1.397, 2.18], [3.293, 1.398, 2.552], [-0.695, -0.1, 0.036], [0.144, -0.701, -0.571], [1.023, -0.12, 0.202], [0.675, -1.796, -0.346], [-0.399, 2.046, -0.508], [-0.368, 0.178, 0.291], [-0.537, -0.028, 0.584], [1.107, 2.47, -0.835], [0.708, 0.009, 2.806], [-0.528, -1.661, -0.586], [-0.104, -0.137, -0.193], [-0.496, -0.195, -1.371], [-2.304, -1.03, -0.594], [-1.097, -1.395, -1.18], [-0.614, 0.249, -1.911]],
 "work": [[0.0], [4.0], [12.0], [1.0], [5.0], [10.0], [0.0], [2.0], [1.0], [2.0], [2.0], [0.0], [0.0], [3.0], [1.0], [2.0], [0.0], [1.0], [0.0], [3.0], [3.0]]}

Sum of the work: 52 zJ. Energy above the relaxed shape: 51 zJ

N#C[C@H]1C[C@@H]1/C=C/S

{"atoms": ["N", "C", "C", "C", "C", "C", "C", "S", "H", "H", "H", "H", "H", "H", "H"],
 "positions": [[-199.2, -148.5, -297.0], [-131.6, -86.7, -238.7], [-53.0, -1.7, -148.2], [-131.1, 70.1, -34.0], [-56.3, -45.8, 10.0], [78.8, -38.8, 79.5], [113.0, 56.0, 148.3], [262.6, 89.3, 250.5], [39.1, 48.5, -183.2], [-88.5, 183.3, -2.1], [-235.1, 63.4, -36.4], [-120.5, -142.9, 41.8], [136.7, -114.4, 55.2], [35.5, 130.6, 169.6], [319.4, -22.1, 206.4]],
 "relaxed_positions": [[-193.9, -145.7, -310.1], [-132.0, -82.5, -235.6], [-56.2, -5.0, -141.2], [-129.4, 69.9, -32.2], [-49.9, -51.3, 3.5], [79.1, -41.7, 75.3], [111.3, 59.4, 156.4], [260.9, 81.3, 244.2], [33.1, 41.1, -181.0], [-89.6, 167.0, -6.9], [-236.9, 61.9, -31.1], [-107.6, -140.9, 22.9], [149.5, -122.9, 59.9], [41.2, 140.0, 174.5], [320.7, -30.4, 201.1]],
 "forces": [[-10.193, -9.642, -9.199], [11.192, 11.052, 10.312], [-1.221, -0.94, 2.841], [4.113, 6.008, 0.147], [0.227, -3.932, -0.295], [-8.253, -5.222, -7.224], [3.135, 12.016, 10.058], [-2.212, -0.726, -2.01], [-1.218, -1.09, 0.368], [-2.021, -5.212, -1.632], [-2.268, 0.032, -0.111], [2.575, 3.655, -1.928], [4.516, -5.846, -1.469], [0.896, 0.224, -0.006], [0.734, -0.376, 0.146]],
 "work": [[20.0], [37.0], [13.0], [3.0], [12.0], [22.0], [58.0], [11.0], [8.0], [48.0], [2.0], [38.0], [50.0], [4.0], [2.0]]}

Sum of the work: 328 zJ. Energy above the relaxed shape: 341 zJ